# Reaction energies, calculated (isolated molecules, 298.15 K, ±0.6 kcal/mol)

reaction: type, heat of reaction (kcal/mol)
O=C(O)NC1CO1 + CN -> CNC(=O)NC1CO1 + O: condensation of the acid with methylamine, -4.6
O=C(O)NC1CO1 + O -> O=C(O)NC(O)CO: opening of the epoxide with water, -27.0
O=C(O)NC1CO1 + ClCl -> O=C(O)NC1OC1Cl + Cl: chlorination of a saturated carbon, -31.2
O=C(O)NC1CO1 + CO -> COC(=O)NC1CO1 + O: esterification with methanol, -4.5
CC#Cc1cccs1 + O[N+](=O)[O-] -> CC#Cc1sccc1[N+](=O)[O-] + O: nitration of the aromatic ring with nitric acid, -26.9
CC#Cc1cccs1 + ClCl -> CC#Cc1ccc(Cl)s1 + Cl: chlorination of the aromatic ring, -25.3
CC#Cc1cccs1 + C -> C#Cc1cccs1 + CC: exchange of groups with methane, 7.5
CC#Cc1cccs1 + ClCl -> ClCC#Cc1cccs1 + Cl: chlorination of a saturated carbon, -23.8
FC(F)(F)C=CS + Br -> FC(F)(F)C(Br)CS: addition of hydrogen bromide to the C=C bond, -13.8
FC(F)(F)C=CS + BrBr -> FC(F)(F)C(Br)C(S)Br: addition of bromine to the C=C bond, -19.2
FC(F)(F)C=CS + C -> CC=CS + FC(F)F: exchange of groups with methane, 6.1
FC(F)(F)C=CS + O -> OC(S)CC(F)(F)F: addition of water to the C=C bond, -11.4
OB(O)CCCCl + C -> CB(O)O + CCCCl: exchange of groups with methane, 1.1
OB(O)CCCCl + ClCl -> OB(O)CC(Cl)CCl + Cl: chlorination of a saturated carbon, -30.7
OB(O)CCCCl + C -> CCB(O)O + CCCl: exchange of groups with methane, 3.6
OB(O)CCCCl + O -> OCCCB(O)O + Cl: exchange of chlorine for hydroxyl, 4.0
CS(=O)c1nccc(F)n1 + O[N+](=O)[O-] -> CS(=O)c1ncc([N+](=O)[O-])c(F)n1 + O: nitration of the aromatic ring with nitric acid, -18.8
CS(=O)c1nccc(F)n1 + O[N+](=O)[O-] -> CS(=O)c1nc(F)cc([N+](=O)[O-])n1 + O: nitration of the aromatic ring with nitric acid, -24.0
CS(=O)c1nccc(F)n1 + ClCl -> O=S(CCl)c1nccc(F)n1 + Cl: chlorination of a saturated carbon, -24.4
CS(=O)c1nccc(F)n1 + ClCl -> CS(=O)c1nc(F)cc(Cl)n1 + Cl: chlorination of the aromatic ring, -29.3
COCC(CC=O)CCCO + C -> CCCO + COCC(C)CC=O: exchange of groups with methane, 1.4
COCC(CC=O)CCCO -> COCC(CC=O)CCC=O + [H][H]: loss of hydrogen from the alcohol, 15.3
COCC(CC=O)CCCO + CN -> CN=CCC(CCCO)COC + O: imine formation with methylamine, -6.9
COCC(CC=O)CCCO + C#N -> COCC(CCCO)CC(O)C#N: addition of hydrogen cyanide to the carbonyl group, -16.9
CP(C)CC=[N+]=[N-] + ClCl -> CP(C)C(Cl)C=[N+]=[N-] + Cl: chlorination of a saturated carbon, -29.3
CP(C)CC=[N+]=[N-] + C -> CC=[N+]=[N-] + CP(C)C: exchange of groups with methane, 2.4
CP(C)CC=[N+]=[N-] + O -> CP(C)CCO + N#N: exchange of diazo nitrogen for water, -57.3
CP(C)CC=[N+]=[N-] + C -> C=[N+]=[N-] + CCP(C)C: exchange of groups with methane, 3.5
OCc1noc(F)n1 -> O=Cc1noc(F)n1 + [H][H]: loss of hydrogen from the alcohol, 22.4
OCc1noc(F)n1 + C -> CO + Cc1noc(F)n1: exchange of groups with methane, 2.3
OCc1noc(F)n1 + ClCl -> OC(Cl)c1noc(F)n1 + Cl: chlorination of a saturated carbon, -30.2